Electron affinities of radicals, calculated (isolated molecules, 298.15 K, ±0.03 eV):

| radical | anion | electron affinity (eV) |
| --- | --- | --- |
| N#C[C]1C=CCC=C1 | N#C[C-]1C=CCC=C1 | 1.572 |
| N#C[CH]C1C=CCC=C1 | N#C[CH-]C1C=CCC=C1 | 1.620 |
| N#C[CH]C1C=CC(C2CC2)C=C1 | N#C[CH-]C1C=CC(C2CC2)C=C1 | 1.655 |
| N#C[CH]C1C=CC(c2ccc(Cl)cc2)C=C1 | N#C[CH-]C1C=CC(c2ccc(Cl)cc2)C=C1 | 1.903 |
| N#Cc1ccc(C2C=CC([CH]C(=O)O)C=C2)cc1 | N#Cc1ccc(C2C=CC([CH-]C(=O)O)C=C2)cc1 | 2.250 |
| N#Cc1ccc(C2C=CC(CC([O])=O)C=C2)cc1 | N#Cc1ccc(C2C=CC(CC(=O)[O-])C=C2)cc1 | 3.828 |